Electron affinities of radicals (computed, gas phase, 298.15 K, ±0.6 kcal/mol)

radical	anion	electron affinity (kcal/mol)
N[C](N1CNC(S)C1(C(=O)O)C(=O)O)S(N)(=O)=O	N[C-](N1CNC(S)C1(C(=O)O)C(=O)O)S(N)(=O)=O	52.2
NC(N1CNC([S])C1(C(=O)O)C(=O)O)S(N)(=O)=O	NC(N1CNC([S-])C1(C(=O)O)C(=O)O)S(N)(=O)=O	72.0
[O]C(=O)c1c[nH]c2cc(C(F)(F)F)ccc12	O=C([O-])c1c[nH]c2cc(C(F)(F)F)ccc12	86.5
O=C(O)C1=C[N]c2cc(C(F)(F)F)ccc21	O=C(O)c1c[n-]c2cc(C(F)(F)F)ccc12	82.6
O=C([CH]Br)CC(F)(F)F	O=C([CH-]Br)CC(F)(F)F	57.8
O=C([CH]C(F)(F)F)CBr	O=C([CH-]C(F)(F)F)CBr	72.2